# Conformers, calculated (isolated molecules, atoms numbered as in the SMILES, hydrogens last, machine-learned potential, ±0.1 kcal/mol)

## CC#CC/C(=N/CC=O)OC

{"conformer": "1", "shape": "C3-C4-C5-N6 119°; C5-N6-C7-C8 -69°; N6-C7-C8-O9 9°; C4-C5-O10-C11 -31°", "delta_e_kcal_per_mol": 0.00}
{"conformer": "2", "shape": "C3-C4-C5-N6 -110°; C5-N6-C7-C8 178°; N6-C7-C8-O9 -168°; C4-C5-O10-C11 12°", "delta_e_kcal_per_mol": 0.46}
{"conformer": "3", "shape": "C3-C4-C5-N6 110°; C5-N6-C7-C8 -175°; N6-C7-C8-O9 169°; C4-C5-O10-C11 -12°", "delta_e_kcal_per_mol": 0.46}
{"conformer": "4", "shape": "C3-C4-C5-N6 109°; C5-N6-C7-C8 179°; N6-C7-C8-O9 -173°; C4-C5-O10-C11 -10°", "delta_e_kcal_per_mol": 0.48}

## CC#CC/C(=N\CC=O)OC

{"conformer": "1", "shape": "C3-C4-C5-N6 -58°; C5-N6-C7-C8 96°; N6-C7-C8-O9 -178°; C4-C5-O10-C11 180°", "delta_e_kcal_per_mol": 0.00}
{"conformer": "2", "shape": "C3-C4-C5-N6 70°; C5-N6-C7-C8 79°; N6-C7-C8-O9 -16°; C4-C5-O10-C11 180°", "delta_e_kcal_per_mol": 0.81}
{"conformer": "3", "shape": "C3-C4-C5-N6 -70°; C5-N6-C7-C8 -79°; N6-C7-C8-O9 17°; C4-C5-O10-C11 -180°", "delta_e_kcal_per_mol": 0.82}
{"conformer": "4", "shape": "C3-C4-C5-N6 72°; C5-N6-C7-C8 179°; N6-C7-C8-O9 175°; C4-C5-O10-C11 178°", "delta_e_kcal_per_mol": 1.20}